Bond lengths and angles (calculated, isolated molecules, atoms numbered as in the SMILES, hydrogens last):

COC[C@@H](O)C(=O)CO

bond	length (Å)
C1-O2	1.413
O2-C3	1.413
C3-C4	1.515
C4-O5	1.409
C4-C6	1.523
C6=O7	1.212
C6-C8	1.506
C8-O9	1.398
C1-H10	1.092
C1-H11	1.085
C1-H12	1.093
C3-H13	1.093
C3-H14	1.095
C4-H15	1.091
O5-H16	0.963
C8-H17	1.093
C8-H18	1.095
O9-H19	0.966

angle	value (degrees)
C1-O2-C3	112.1
O2-C3-C4	105.7
C3-C4-O5	111.1
C3-C4-C6	109.5
O5-C4-C6	112.5
C4-C6-O7	120.5
C4-C6-C8	119.0
O7-C6-C8	120.5
C6-C8-O9	111.0

COC(=O)c1n[nH]cc1C(F)(F)F

bond	length (Å)
C1-O2	1.433
O2-C3	1.333
C3=O4	1.205
C3-C5	1.479
C5:N6	1.329
N6:N7	1.336
N7:C8	1.349
C8:C9	1.373
C9-C10	1.489
C10-F11	1.332
C10-F12	1.346
C10-F13	1.332
C9:C5	1.416
C1-H14	1.087
C1-H15	1.083
C1-H16	1.087
N7-H17	1.004
C8-H18	1.074

angle	value (degrees)
C1-O2-C3	113.9
O2-C3-O4	124.8
O2-C3-C5	112.4
O4-C3-C5	122.8
C3-C5-N6	121.8
C3-C5-C9	127.0
N6-C5-C9	111.2
C5-N6-N7	104.5
N6-N7-C8	113.6
N7-C8-C9	106.0
C8-C9-C10	124.6
C8-C9-C5	104.7
C10-C9-C5	130.6
C9-C10-F11	112.7

CC(=O)N[C@@]12CCCC[C@@H]1[C@@H](B(O)O)CCN2

bond	length (Å)
C1-C2	1.510
C2=O3	1.223
C2-N4	1.357
N4-C5	1.465
C5-C6	1.539
C6-C7	1.525
C7-C8	1.524
C8-C9	1.526
C9-C10	1.534
C10-C11	1.536
C11-B12	1.574
B12-O13	1.369
B12-O14	1.368
C11-C15	1.539
C15-C16	1.516
C16-N17	1.456
C10-C5	1.540
N17-C5	1.462
C1-H18	1.087
C1-H19	1.088
C1-H20	1.088
N4-H21	1.005
C6-H22	1.089
C6-H23	1.092
C7-H24	1.093
C7-H25	1.091
C8-H26	1.093
C8-H27	1.091
C9-H28	1.092
C9-H29	1.094
C10-H30	1.096
C11-H31	1.093
O13-H32	0.958
O14-H33	0.958
C15-H34	1.092
C15-H35	1.093
C16-H36	1.090
C16-H37	1.100
N17-H38	1.014

angle	value (degrees)
C1-C2-O3	121.2
C1-C2-N4	115.4
O3-C2-N4	123.3
C2-N4-C5	123.8
N4-C5-C6	109.0
N4-C5-C10	106.8
N4-C5-N17	107.0
C6-C5-C10	110.9
C6-C5-N17	113.6
C10-C5-N17	109.2
C5-C6-C7	112.7
C6-C7-C8	111.1
C7-C8-C9	110.5
C8-C9-C10	112.8

CC(=O)N[C@@]12CCCC[C@H]1[C@H](B(O)O)CCN2

bond	length (Å)
C1-C2	1.505
C2=O3	1.221
C2-N4	1.368
N4-C5	1.457
C5-C6	1.531
C6-C7	1.524
C7-C8	1.525
C8-C9	1.526
C9-C10	1.528
C10-C11	1.534
C11-B12	1.579
B12-O13	1.363
B12-O14	1.367
C11-C15	1.541
C15-C16	1.524
C16-N17	1.461
C10-C5	1.547
N17-C5	1.464
C1-H18	1.086
C1-H19	1.086
C1-H20	1.090
N4-H21	1.006
C6-H22	1.088
C6-H23	1.095
C7-H24	1.093
C7-H25	1.091
C8-H26	1.091
C8-H27	1.094
C9-H28	1.092
C9-H29	1.095
C10-H30	1.096
C11-H31	1.098
O13-H32	0.960
O14-H33	0.957
C15-H34	1.093
C15-H35	1.094
C16-H36	1.091
C16-H37	1.090
N17-H38	1.014

angle	value (degrees)
C1-C2-O3	121.4
C1-C2-N4	119.2
O3-C2-N4	119.4
C2-N4-C5	131.8
N4-C5-C6	112.0
N4-C5-C10	107.3
N4-C5-N17	109.1
C6-C5-C10	108.2
C6-C5-N17	108.6
C10-C5-N17	111.6
C5-C6-C7	111.7
C6-C7-C8	111.2
C7-C8-C9	111.5
C8-C9-C10	111.1

C#C[C@@H]1C[C@@H](S(N)(=O)=O)C[C@@H](OC)N1

bond	length (Å)
C1#C2	1.205
C2-C3	1.470
C3-C4	1.539
C4-C5	1.526
C5-S6	1.779
S6-N7	1.646
S6=O8	1.429
S6=O9	1.430
C5-C10	1.525
C10-C11	1.521
C11-O12	1.397
O12-C13	1.419
C11-N14	1.459
N14-C3	1.465
C1-H15	1.062
C3-H16	1.090
C4-H17	1.092
C4-H18	1.089
C5-H19	1.093
N7-H20	1.009
N7-H21	1.010
C10-H22	1.089
C10-H23	1.092
C11-H24	1.098
C13-H25	1.093
C13-H26	1.089
C13-H27	1.085
N14-H28	1.016

angle	value (degrees)
C1-C2-C3	177.8
C2-C3-C4	110.6
C2-C3-N14	110.2
C4-C3-N14	112.6
C3-C4-C5	109.7
C4-C5-S6	108.5
C4-C5-C10	111.3
S6-C5-C10	111.6
C5-S6-N7	102.9
C5-S6-O8	107.6
C5-S6-O9	108.1
N7-S6-O8	107.6
N7-S6-O9	107.8
O8-S6-O9	121.3

C#C[C@@H]1C[C@@H](S(N)(=O)=O)C[C@H](OC)N1

bond	length (Å)
C1#C2	1.206
C2-C3	1.476
C3-C4	1.531
C4-C5	1.521
C5-S6	1.777
S6-N7	1.648
S6=O8	1.429
S6=O9	1.431
C5-C10	1.526
C10-C11	1.518
C11-O12	1.420
O12-C13	1.409
C11-N14	1.443
N14-C3	1.461
C1-H15	1.062
C3-H16	1.091
C4-H17	1.089
C4-H18	1.090
C5-H19	1.092
N7-H20	1.010
N7-H21	1.010
C10-H22	1.090
C10-H23	1.087
C11-H24	1.095
C13-H25	1.093
C13-H26	1.095
C13-H27	1.086
N14-H28	1.009

angle	value (degrees)
C1-C2-C3	177.2
C2-C3-C4	111.5
C2-C3-N14	115.0
C4-C3-N14	109.3
C3-C4-C5	110.2
C4-C5-S6	111.3
C4-C5-C10	110.3
S6-C5-C10	108.9
C5-S6-N7	102.8
C5-S6-O8	107.6
C5-S6-O9	108.4
N7-S6-O8	108.1
N7-S6-O9	107.1
O8-S6-O9	121.2